**Calculated heats of reaction (gas phase, 298.15 K, ±4 kJ/mol)**

| reaction | type | ΔH (kJ/mol) | Gibbs energy of reaction (kJ/mol) |
| --- | --- | --- | --- |
| C=Cc1cc2cccc(O)c2[nH]1 + O[N+](=O)[O-] -> C=Cc1cc2c([N+](=O)[O-])ccc(O)c2[nH]1 + O | nitration of the aromatic ring with nitric acid | -135 | -129 |
| C=Cc1cc2cccc(S(C)(=O)=O)c2[nH]1 + O -> CS(=O)(=O)c1cccc2cc(CCO)[nH]c12 | addition of water to the C=C bond | -31 | 16 |